**Calculated conformers (isolated molecules, atoms numbered as in the SMILES, hydrogens last, ±0.1 kcal/mol)**

**C=CCCC(=N)N**

conformer: shape | ΔE (kcal/mol)
1: C1-C2-C3-C4 -122°; C2-C3-C4-C5 79°; C3-C4-C5-N6 116°; C4-C5-N7-H16 31° | 0.00
2: C1-C2-C3-C4 113°; C2-C3-C4-C5 58°; C3-C4-C5-N6 78°; C4-C5-N7-H16 26° | 0.31
3: C1-C2-C3-C4 -120°; C2-C3-C4-C5 180°; C3-C4-C5-N6 97°; C4-C5-N7-H16 -171° | 0.34
4: C1-C2-C3-C4 2°; C2-C3-C4-C5 -178°; C3-C4-C5-N6 -95°; C4-C5-N7-H16 -24° | 0.71
5: C1-C2-C3-C4 -121°; C2-C3-C4-C5 78°; C3-C4-C5-N6 117°; C4-C5-N7-H16 166° | 0.84

**CC#CCC(=N)N**

1: C3-C4-C5-N6 2°; C4-C5-N7-H14 32° | 0.00
2: C3-C4-C5-N6 -144°; C4-C5-N7-H14 -32° | 0.07
3: C3-C4-C5-N6 -143°; C4-C5-N7-H14 -167° | 0.78
4: C3-C4-C5-N6 -143°; C4-C5-N7-H14 -167° | 0.80

**CC(=O)CC(=N)N**

1: C1-C2-C4-C5 118°; C2-C4-C5-N6 -119°; C4-C5-N7-H14 -27°; hydrogen bond N7-H···O3 2.15 Å | 0.00
2: C1-C2-C4-C5 -112°; C2-C4-C5-N6 118°; C4-C5-N7-H14 168°; hydrogen bond N7-H···O3 2.20 Å | 0.05
3: C1-C2-C4-C5 142°; C2-C4-C5-N6 -128°; C4-C5-N7-H14 -167°; hydrogen bond N7-H···O3 2.06 Å | 0.06
4: C1-C2-C4-C5 -86°; C2-C4-C5-N6 134°; C4-C5-N7-H14 -167° | 0.60